Vibrations (calculated, gas phase, harmonic)

O=C(Cc1ccco1)C(=O)C[N+](=O)[O-], C8H7NO5:

Frequencies (harmonic, cm-1): 22, 27, 39, 56, 69, 92, 132, 218, 226, 291, 362, 384, 464, 522, 526, 609, 618, 638, 656, 716, 754, 782, 835, 872, 887, 897, 907, 948, 969, 992, 1018, 1037, 1103, 1152, 1184, 1196, 1242, 1264, 1307, 1318, 1369, 1410, 1427, 1442, 1454, 1543, 1624, 1637, 1771, 1790, 3085, 3108, 3152, 3177, 3262, 3272, 3295
Zero-point energy: 390 kJ/mol
Entropy at 298.15 K (vibrations below 60 cm^-1 counted as 60): 483.9 J/(mol K)
Rotational constants (GHz): 1.310, 0.389, 0.345

CP(C)[C@H](Cl)CCCN, C6H15ClNP:

Frequencies (harmonic, cm-1): 49, 59, 76, 138, 179, 190, 197, 207, 213, 246, 267, 284, 334, 377, 398, 535, 614, 688, 734, 768, 785, 829, 844, 872, 887, 914, 970, 977, 995, 1034, 1105, 1125, 1163, 1198, 1232, 1288, 1315, 1318, 1330, 1334, 1388, 1398, 1432, 1464, 1469, 1473, 1476, 1482, 1490, 1531, 1660, 2995, 3029, 3033, 3035, 3045, 3070, 3082, 3091, 3101, 3125, 3125, 3127, 3130, 3498, 3585
Zero-point energy: 547 kJ/mol
Entropy at 298.15 K (vibrations below 60 cm^-1 counted as 60): 461.2 J/(mol K)
Rotational constants (GHz): 1.717, 0.661, 0.610